Deprotonation enthalpies of C#Cc1nnc(NC(=O)Nc2nnsn2)c2cccc(B(O)O)c12, computed (isolated molecules, 298.15 K, from a machine-learned potential, ±0.8 kcal/mol)

ion formed,atom,deprotonation enthalpy (kcal/mol)
C#Cc1nnc([N-]C(=O)Nc2nnsn2)c2cccc(B(O)O)c12,N,325.6
C#Cc1nnc(NC(=O)[N-]c2nnsn2)c2cccc(B(O)O)c12,N,330.0
C#Cc1nnc(NC(=O)Nc2nnsn2)c2cccc(B([O-])O)c12,O,342.8
[C-]#Cc1nnc(NC(=O)Nc2nnsn2)c2cccc(B(O)O)c12,C,348.4